## Calculated deprotonation enthalpies of C=COC(C=Cc1ccc(N)cc1)CC#N (isolated molecules, 298.15 K, from a machine-learned potential, ±3 kJ/mol)

| ion formed | atom | deprotonation enthalpy (kJ/mol) |
| --- | --- | --- |
| C=COC(C=Cc1ccc([NH-])cc1)CC#N | N | 1471.3 |
| C=COC(C=Cc1ccc(N)cc1)[CH-]C#N | C | 1500.0 |